Electron affinities of radicals (computed, isolated molecules, 298.15 K, from a machine-learned potential, ±0.02 eV)

{"radical": "[NH]C(=O)CBC1CCC1", "anion": "[NH-]C(=O)CBC1CCC1", "electron_affinity_ev": 2.835}
{"radical": "NC(=O)[CH]BC1CCC1", "anion": "NC(=O)[CH-]BC1CCC1", "electron_affinity_ev": 2.810}